Calculated proton affinities (isolated molecules, 298.15 K, from a machine-learned potential, ±0.5 kcal/mol)

N#Cc1coc(Cc2ccccc2)n1:

| ion formed | atom | proton affinity (kcal/mol) |
| --- | --- | --- |
| N#Cc1coc(Cc2ccccc2)[nH+]1 | N | 208.8 |
| [NH+]#Cc1coc(Cc2ccccc2)n1 | N | 191.4 |

N#Cc1coc(F)n1:

| ion formed | atom | proton affinity (kcal/mol) |
| --- | --- | --- |
| N#Cc1coc(F)[nH+]1 | N | 186.7 |
| [NH+]#Cc1coc(F)n1 | N | 182.1 |

N#Cc1coc(N)n1:

| ion formed | atom | proton affinity (kcal/mol) |
| --- | --- | --- |
| N#Cc1coc(N)[nH+]1 | N | 206.6 |
| [NH+]#Cc1coc(N)n1 | N | 192.3 |
| N#Cc1coc([NH3+])n1 | N | 181.3 |

N#Cc1coc(O)n1:

| ion formed | atom | proton affinity (kcal/mol) |
| --- | --- | --- |
| N#Cc1coc(O)[nH+]1 | N | 197.6 |
| [NH+]#Cc1coc(O)n1 | N | 187.2 |
| N#Cc1coc([OH2+])n1 | O | 144.3 |

N#Cc1nc(Br)co1:

| ion formed | atom | proton affinity (kcal/mol) |
| --- | --- | --- |
| N#Cc1[nH+]c(Br)co1 | N | 191.6 |
| [NH+]#Cc1nc(Br)co1 | N | 178.3 |

N#Cc1nc(Cc2ccccc2)co1:

| ion formed | atom | proton affinity (kcal/mol) |
| --- | --- | --- |
| N#Cc1[nH+]c(Cc2ccccc2)co1 | N | 204.3 |
| [NH+]#Cc1nc(Cc2ccccc2)co1 | N | 183.5 |

N#Cc1nc(Cl)co1:

| ion formed | atom | proton affinity (kcal/mol) |
| --- | --- | --- |
| N#Cc1[nH+]c(Cl)co1 | N | 190.0 |
| [NH+]#Cc1nc(Cl)co1 | N | 177.7 |

N#Cc1nc(F)co1:

| ion formed | atom | proton affinity (kcal/mol) |
| --- | --- | --- |
| N#Cc1[nH+]c(F)co1 | N | 184.8 |
| [NH+]#Cc1nc(F)co1 | N | 176.5 |

N#Cc1nc(O)co1:

| ion formed | atom | proton affinity (kcal/mol) |
| --- | --- | --- |
| N#Cc1[nH+]c(O)co1 | N | 192.4 |
| [NH+]#Cc1nc(O)co1 | N | 181.4 |
| N#Cc1nc([OH2+])co1 | O | 156.1 |

NC(=O)c1coc(-c2ccccc2)n1:

| ion formed | atom | proton affinity (kcal/mol) |
| --- | --- | --- |
| NC(=O)c1coc(-c2ccccc2)[nH+]1 | N | 217.1 |
| NC(=[OH+])c1coc(-c2ccccc2)n1 | O | 213.5 |

NC(=O)c1coc(C(N)=O)n1:

| ion formed | atom | proton affinity (kcal/mol) |
| --- | --- | --- |
| NC(=O)c1coc(C(N)=O)[nH+]1 | N | 207.4 |
| NC(=O)c1nc(C(N)=[OH+])co1 | O | 205.3 |
| NC(=O)c1coc(C(N)=[OH+])n1 | O | 203.1 |

NC(=O)c1coc(C2CC2)n1:

| ion formed | atom | proton affinity (kcal/mol) |
| --- | --- | --- |
| NC(=O)c1coc(C2CC2)[nH+]1 | N | 216.6 |
| NC(=[OH+])c1coc(C2CC2)n1 | O | 213.8 |